Calculated positions (Å), a relaxed molecule. Atoms in the order of the SMILES, hydrogens last

atom x y z
O1 2.439 -0.483 0.163
C2 1.123 -0.829 0.127
C3 0.665 -1.813 -0.655
C4 -0.751 -2.213 -0.760
F5 -0.875 -3.562 -0.599
F6 -1.235 -1.946 -2.012
C7 0.335 0.064 1.032
C8 0.249 1.469 0.483
C9 -0.949 2.308 0.821
C10 -0.773 1.767 -0.573
H11 2.928 -1.036 -0.452
H12 1.347 -2.369 -1.289
H13 -1.414 -1.733 -0.046
H14 -0.669 -0.328 1.180
H15 0.828 0.073 2.006
H16 1.195 1.983 0.398
H17 -0.802 3.366 0.977
H18 -1.713 1.860 1.441
H19 -0.510 2.461 -1.357
H20 -1.417 0.957 -0.886

Bonds of each atom but hydrogen, with their lengths:
O1: C2 1.361, H11 0.961
C2: O1 1.361, C3 1.338, C7 1.496
C3: C2 1.338, C4 1.475, H12 1.085
C4: C3 1.475, F5 1.364, F6 1.369, H13 1.086
F5: C4 1.364
F6: C4 1.369
C7: C2 1.496, C8 1.511, H14 1.088, H15 1.092
C8: C7 1.511, C9 1.501, C10 1.499, H16 1.080
C9: C8 1.501, C10 1.506, H17 1.079, H18 1.081
C10: C8 1.499, C9 1.506, H19 1.080, H20 1.081

Double bond: C2=C3

SMILES: O/C(=C/C(F)F)CC1CC1